# Calculated acidities (gas phase, 298.15 K, from a machine-learned potential, ±2 kJ/mol)

## CN(C)c1cccc2ccc(CO)cc12

{"ion_formed": "CN(C)c1cccc2ccc(C[O-])cc12", "atom": "O", "deprotonation_enthalpy_kj_per_mol": 1541}

## O=CC1CC1C1CCC1

{"ion_formed": "O=C[C-]1CC1C1CCC1", "atom": "C", "deprotonation_enthalpy_kj_per_mol": 1567}

## ONCc1nnns1

{"ion_formed": "[O-]NCc1nnns1", "atom": "O", "deprotonation_enthalpy_kj_per_mol": 1441}
{"ion_formed": "O[N-]Cc1nnns1", "atom": "N", "deprotonation_enthalpy_kj_per_mol": 1519}

## O=CCC(=O)[SiH3]

{"ion_formed": "O=C[CH-]C(=O)[SiH3]", "atom": "C", "deprotonation_enthalpy_kj_per_mol": 1370}

## COCNC(=O)c1cccc([N+](=O)[O-])c1

{"ion_formed": "COC[N-]C(=O)c1cccc([N+](=O)[O-])c1", "atom": "N", "deprotonation_enthalpy_kj_per_mol": 1426}